## Electron affinities of radicals, calculated (gas phase, 298.15 K, from a machine-learned potential, ±0.4 kcal/mol)

radical	anion	electron affinity (kcal/mol)
CC#CC1CC1[S]	CC#CC1CC1[S-]	48.8
N#CC=CCO[O]	N#CC=CCO[O-]	45.6
[S]N1CCC(Cl)C1	[S-]N1CCC(Cl)C1	34.7
[CH2]S(=O)(=O)CC=N	[CH2-]S(=O)(=O)CC=N	57.0
CS(=O)(=O)[CH]C=N	CS(=O)(=O)[CH-]C=N	63.0
CN(C)CC([O])C1CC1	CN(C)CC([O-])C1CC1	45.9
CSC=CC[S]	CSC=CC[S-]	51.5